**Conformers (computed, gas phase, atoms numbered as in the SMILES, hydrogens last, ±0.004 eV)**

C[Si](C)(C)[C@H](C=O)/C=C\CCl:

{"conformer": "1", "shape": "C1-Si2-C5-C6 -165°; Si2-C5-C6-O7 -93°; Si2-C5-C8-C9 -95°; C8-C9-C10-Cl11 125°", "relative_energy_ev": 0.000}
{"conformer": "2", "shape": "C1-Si2-C5-C6 -169°; Si2-C5-C6-O7 -92°; Si2-C5-C8-C9 -94°; C8-C9-C10-Cl11 -111°", "relative_energy_ev": 0.009}
{"conformer": "3", "shape": "C1-Si2-C5-C6 -179°; Si2-C5-C6-O7 85°; Si2-C5-C8-C9 -95°; C8-C9-C10-Cl11 -119°", "relative_energy_ev": 0.043}
{"conformer": "4", "shape": "C1-Si2-C5-C6 -58°; Si2-C5-C6-O7 -112°; Si2-C5-C8-C9 80°; C8-C9-C10-Cl11 -128°", "relative_energy_ev": 0.070}

O=Cn1cccn1:

{"conformer": "1", "shape": "O1-C2-N3-C4 1°", "relative_energy_ev": 0.000}
{"conformer": "2", "shape": "O1-C2-N3-C4 179°", "relative_energy_ev": 0.206}

O=C(O)c1cccc(CC[N+](=O)[O-])c1:

{"conformer": "1", "shape": "O1-C2-O3-H15 0°; O1-C2-C4-C5 180°; C7-C8-C9-C10 96°; C8-C9-C10-N11 -63°; C9-C10-N11-O12 -51°", "relative_energy_ev": 0.000}
{"conformer": "2", "shape": "O1-C2-O3-H15 0°; O1-C2-C4-C5 1°; C7-C8-C9-C10 -94°; C8-C9-C10-N11 62°; C9-C10-N11-O12 -128°", "relative_energy_ev": 0.010}
{"conformer": "3", "shape": "O1-C2-O3-H15 1°; O1-C2-C4-C5 2°; C7-C8-C9-C10 -81°; C8-C9-C10-N11 -62°; C9-C10-N11-O12 -52°", "relative_energy_ev": 0.024}
{"conformer": "4", "shape": "O1-C2-O3-H15 0°; O1-C2-C4-C5 179°; C7-C8-C9-C10 -91°; C8-C9-C10-N11 179°; C9-C10-N11-O12 -88°", "relative_energy_ev": 0.035}
{"conformer": "5", "shape": "O1-C2-O3-H15 0°; O1-C2-C4-C5 -1°; C7-C8-C9-C10 -90°; C8-C9-C10-N11 179°; C9-C10-N11-O12 -89°", "relative_energy_ev": 0.036}

C=C(/C=C\[S@](C)=O)C(C)C:

{"conformer": "1", "shape": "C1-C2-C3-C4 45°; C3-C4-S5-C6 -116°; C1-C2-C8-C9 115°", "relative_energy_ev": 0.000}
{"conformer": "2", "shape": "C1-C2-C3-C4 -47°; C3-C4-S5-C6 -153°; C1-C2-C8-C9 -118°", "relative_energy_ev": 0.011}
{"conformer": "3", "shape": "C1-C2-C3-C4 43°; C3-C4-S5-C6 -115°; C1-C2-C8-C9 106°", "relative_energy_ev": 0.025}